## Bond dissociation enthalpies, calculated (gas phase, 298.15 K, from a machine-learned potential, ±2 kJ/mol)

### CSc1cccc(OCC(C)C)c1

| bond | radicals formed | bond dissociation enthalpy (kJ/mol) |
| --- | --- | --- |
| C-H | CSc1[c]ccc(OCC(C)C)c1 + [H] (hydrogen atom) | 478 |
| C-H | CSc1cc[c]c(OCC(C)C)c1 + [H] (hydrogen atom) | 474 |
| C-H | CSc1c[c]cc(OCC(C)C)c1 + [H] (hydrogen atom) | 470 |
| C-H | CSc1[c]c(OCC(C)C)ccc1 + [H] (hydrogen atom) | 470 |
| C-O | CSc1c[c]ccc1 + CC(C)C[O] | 427 |
| C-H | [CH2]C(C)COc1cccc(SC)c1 + [H] (hydrogen atom) | 427 |
| C-H | CSc1cccc(OC[C](C)C)c1 + [H] (hydrogen atom) | 409 |
| C-H | CSc1cccc(O[CH]C(C)C)c1 + [H] (hydrogen atom) | 405 |
| C-H | [CH2]Sc1cccc(OCC(C)C)c1 + [H] (hydrogen atom) | 393 |
| C-C | C[CH]COc1cccc(SC)c1 + [CH3] (methyl radical) | 376 |
| C-C | [CH2]Oc1cccc(SC)c1 + C[CH]C (isopropyl radical) | 365 |
| C-S | C[S] + CC(C)COc1c[c]ccc1 | 361 |
| C-O | CSc1cccc([O])c1 + [CH2]C(C)C | 282 |
| C-S | [CH3] (methyl radical) + CC(C)COc1cccc([S])c1 | 280 |

### CNC(=O)Cc1ccc(C)cc1

| bond | radicals formed | bond dissociation enthalpy (kJ/mol) |
| --- | --- | --- |
| C-H | CNC(=O)Cc1[c]cc(C)cc1 + [H] (hydrogen atom) | 471 |
| C-H | CNC(=O)Cc1c[c]c(C)cc1 + [H] (hydrogen atom) | 471 |
| N-H | C[N]C(=O)Cc1ccc(C)cc1 + [H] (hydrogen atom) | 451 |
| C-C | CNC(=O)Cc1cc[c]cc1 + [CH3] (methyl radical) | 433 |
| C-C | [CH2]C(=O)NC + Cc1cc[c]cc1 | 421 |
| C-N | C[NH] + Cc1ccc(C[C]=O)cc1 | 410 |
| C-N | [CH3] (methyl radical) + Cc1ccc(CC([NH])=O)cc1 | 401 |
| C-H | [CH2]NC(=O)Cc1ccc(C)cc1 + [H] (hydrogen atom) | 391 |
| C-H | [CH2]c1ccc(CC(=O)NC)cc1 + [H] (hydrogen atom) | 379 |
| C-H | CNC(=O)[CH]c1ccc(C)cc1 + [H] (hydrogen atom) | 360 |
| C-C | CN[C]=O + [CH2]c1ccc(C)cc1 | 319 |

### CC(=O)NC1CCC(c2ccc(C#N)cc2)C1

| bond | radicals formed | bond dissociation enthalpy (kJ/mol) |
| --- | --- | --- |
| C-C | CC(=O)NC1CCC(c2cc[c]cc2)C1 + [C]#N | 564 |
| C-H | CC(=O)NC1CCC(c2c[c]c(C#N)cc2)C1 + [H] (hydrogen atom) | 478 |
| C-H | CC(=O)NC1CCC(c2[c]cc(C#N)cc2)C1 + [H] (hydrogen atom) | 472 |
| N-H | CC(=O)[N]C1CCC(c2ccc(C#N)cc2)C1 + [H] (hydrogen atom) | 449 |
| C-C | CC(=O)NC1C[CH]CC1 + N#Cc1cc[c]cc1 | 421 |
| C-H | [CH2]C(=O)NC1CCC(c2ccc(C#N)cc2)C1 + [H] (hydrogen atom) | 415 |
| C-H | CC(=O)NC1C[CH]C(c2ccc(C#N)cc2)C1 + [H] (hydrogen atom) | 409 |
| C-H | CC(=O)NC1[CH]C(c2ccc(C#N)cc2)CC1 + [H] (hydrogen atom) | 407 |
| C-H | CC(=O)NC1[CH]CC(c2ccc(C#N)cc2)C1 + [H] (hydrogen atom) | 407 |
| C-N | C[C]=O (acetyl radical) + N#Cc1ccc(C2CCC([NH])C2)cc1 | 402 |
| C-N | CC([NH])=O + N#Cc1ccc(C2C[CH]CC2)cc1 | 392 |
| C-H | CC(=O)N[C]1CCC(c2ccc(C#N)cc2)C1 + [H] (hydrogen atom) | 387 |
| C-C | [CH3] (methyl radical) + N#Cc1ccc(C2CCC(N[C]=O)C2)cc1 | 370 |
| C-H | CC(=O)NC1CC[C](c2ccc(C#N)cc2)C1 + [H] (hydrogen atom) | 346 |

### CN(C)CC(=O)c1ccc(C(F)(F)F)cc1

| bond | radicals formed | bond dissociation enthalpy (kJ/mol) |
| --- | --- | --- |
| C-F | CN(C)CC(=O)c1ccc([C](F)F)cc1 + [F] (fluorine atom) | 490 |
| C-H | CN(C)CC(=O)c1c[c]c(C(F)(F)F)cc1 + [H] (hydrogen atom) | 477 |
| C-H | CN(C)CC(=O)c1[c]cc(C(F)(F)F)cc1 + [H] (hydrogen atom) | 469 |
| C-C | CN(C)CC(=O)c1cc[c]cc1 + F[C](F)F | 460 |
| C-C | CN(C)C[C]=O + FC(F)(F)c1cc[c]cc1 | 401 |
| C-H | [CH2]N(C)CC(=O)c1ccc(C(F)(F)F)cc1 + [H] (hydrogen atom) | 389 |
| C-N | [CH3] (methyl radical) + C[N]CC(=O)c1ccc(C(F)(F)F)cc1 | 331 |
| C-H | CN(C)[CH]C(=O)c1ccc(C(F)(F)F)cc1 + [H] (hydrogen atom) | 319 |
| C-C | [CH2]N(C)C + O=[C]c1ccc(C(F)(F)F)cc1 | 316 |
| C-N | C[N]C + [CH2]C(=O)c1ccc(C(F)(F)F)cc1 | 306 |

### Cn1nnnc1CCl

| bond | radicals formed | bond dissociation enthalpy (kJ/mol) |
| --- | --- | --- |
| C-C | Cn1[c]nnn1 + [CH2]Cl | 460 |
| C-N | [CH3] (methyl radical) + ClCC1=NN=N[N]1 | 409 |
| C-H | [CH2]n1nnnc1CCl + [H] (hydrogen atom) | 404 |
| C-H | Cn1nnnc1[CH]Cl + [H] (hydrogen atom) | 379 |
| C-Cl | [CH2]c1nnnn1C + [Cl] (chlorine atom) | 304 |

### CC(=O)NCC(O)CC(N)=O

| bond | radicals formed | bond dissociation enthalpy (kJ/mol) |
| --- | --- | --- |
| N-H | CC(=O)NCC(O)CC([NH])=O + [H] (hydrogen atom) | 478 |
| O-H | CC(=O)NCC([O])CC(N)=O + [H] (hydrogen atom) | 464 |
| N-H | CC(=O)[N]CC(O)CC(N)=O + [H] (hydrogen atom) | 453 |
| C-N | CC(=O)NCC(O)C[C]=O + [NH2] (amino radical) | 428 |
| C-N | CC([NH])=O + [CH2]C(O)CC(N)=O | 423 |
| C-N | C[C]=O (acetyl radical) + [NH]CC(O)CC(N)=O | 416 |
| C-H | CC(=O)N[CH]C(O)CC(N)=O + [H] (hydrogen atom) | 414 |
| C-H | CC(=O)NCC(O)[CH]C(N)=O + [H] (hydrogen atom) | 414 |
| C-H | [CH2]C(=O)NCC(O)CC(N)=O + [H] (hydrogen atom) | 412 |
| C-O | CC(=O)NC[CH]CC(N)=O + [OH] (hydroxyl radical) | 411 |
| C-C | [CH2]C(O)CNC(C)=O + N[C]=O | 390 |
| C-H | CC(=O)NC[C](O)CC(N)=O + [H] (hydrogen atom) | 388 |
| C-C | [CH3] (methyl radical) + NC(=O)CC(O)CN[C]=O | 377 |
| C-C | CC(=O)NC[CH]O + [CH2]C(N)=O | 361 |
| C-C | [CH2]NC(C)=O + NC(=O)C[CH]O | 352 |

### N#CC1CCN(O)CC1

| bond | radicals formed | bond dissociation enthalpy (kJ/mol) |
| --- | --- | --- |
| C-C | [C]#N + ON1CC[CH]CC1 | 502 |
| C-H | N#CC1[CH]CN(O)CC1 + [H] (hydrogen atom) | 425 |
| C-H | N#CC1C[CH]N(O)CC1 + [H] (hydrogen atom) | 398 |
| C-H | N#C[C]1CCN(O)CC1 + [H] (hydrogen atom) | 381 |
| O-H | N#CC1CCN([O])CC1 + [H] (hydrogen atom) | 317 |
| N-O | N#CC1CC[N]CC1 + [OH] (hydroxyl radical) | 266 |

### CSCOC(=O)NCC(N)=O

| bond | radicals formed | bond dissociation enthalpy (kJ/mol) |
| --- | --- | --- |
| N-H | CSCOC(=O)NCC([NH])=O + [H] (hydrogen atom) | 480 |
| N-H | CSCOC(=O)[N]CC(N)=O + [H] (hydrogen atom) | 459 |
| C-N | CSCOC(=O)NC[C]=O + [NH2] (amino radical) | 422 |
| C-N | CSCO[C]=O + [NH]CC(N)=O | 422 |
| C-O | CSC[O] + NC(=O)CN[C]=O | 407 |
| C-H | CS[CH]OC(=O)NCC(N)=O + [H] (hydrogen atom) | 398 |
| C-H | [CH2]SCOC(=O)NCC(N)=O + [H] (hydrogen atom) | 397 |
| C-N | CSCOC([NH])=O + [CH2]C(N)=O | 394 |
| C-H | CSCOC(=O)N[CH]C(N)=O + [H] (hydrogen atom) | 365 |
| C-C | [CH2]NC(=O)OCSC + N[C]=O | 345 |
| C-O | [CH2]SC + NC(=O)CNC([O])=O | 343 |
| C-S | [CH3] (methyl radical) + NC(=O)CNC(=O)OC[S] | 309 |
| C-S | C[S] + [CH2]OC(=O)NCC(N)=O | 303 |